## Effects of one substituent, calculated (isolated molecules, 298.15 K, ±1.8 kJ/mol)

### Addition of hydrogen cyanide to the carbonyl group with C#N

substituent	molecule	product	reaction enthalpy (kJ/mol)
chloro	CCC(=O)CCl	CCC(O)(C#N)CCl	-53.1
acetoxy	CCC(=O)COC(C)=O	CCC(O)(C#N)COC(C)=O	-49.9
methoxycarbonyl	CCC(=O)CC(=O)OC	CCC(O)(C#N)CC(=O)OC	-60.1
sulfooxy	CCC(=O)COS(=O)(=O)O	CCC(O)(C#N)COS(=O)(=O)O	-40.0
aminomethyl	CCC(=O)CCN	CCC(O)(C#N)CCN	-56.6
methoxymethyl	CCC(=O)CCOC	CCC(O)(C#N)CCOC	-58.6
ethynyl	C#CCC(=O)CC	C#CCC(O)(C#N)CC	-50.7
methylthio	CCC(=O)CSC	CCC(O)(C#N)CSC	-50.5
4-methoxyphenyl	CCC(=O)Cc1ccc(OC)cc1	CCC(O)(C#N)Cc1ccc(OC)cc1	-53.7
phosphonooxy	CCC(=O)COP(=O)(O)O	CCC(O)(C#N)COP(=O)(O)O	-43.1
H	2-butanone (CCC(C)=O)	CCC(C)(O)C#N	-44.0
fluoromethyl	CCC(=O)CCF	CCC(O)(C#N)CCF	-47.8
bromo	CCC(=O)CBr	CCC(O)(C#N)CBr	-52.8
fluoro	CCC(=O)CF	CCC(O)(C#N)CF	-47.6
nitro	CCC(=O)C[N+](=O)[O-]	CCC(O)(C#N)C[N+](=O)[O-]	-50.8
4-nitrophenyl	CCC(=O)Cc1ccc([N+](=O)[O-])cc1	CCC(O)(C#N)Cc1ccc([N+](=O)[O-])cc1	-49.7
mercapto	CCC(=O)CS	CCC(O)(C#N)CS	-56.0
methyl	CCC(=O)CC	CCC(O)(C#N)CC	-44.8
carbamoyl	CCC(=O)CC(N)=O	CCC(O)(C#N)CC(N)=O	-52.5
phenyl	CCC(=O)Cc1ccccc1	CCC(O)(C#N)Cc1ccccc1	-52.8

### Bond dissociation enthalpy

substituent	molecule	product	bond dissociation enthalpy (kJ/mol)
ethyl	CCCC(C)(C)O	[CH2]CC + C[C](C)O	354.6
nitro	CC(C)(O)C[N+](=O)[O-]	C[C](C)O + [CH2][N+](=O)[O-]	368.0
ethynyl	C#CCC(C)(C)O	C#C[CH2] + C[C](C)O	319.7
carboxy	CC(C)(O)CC(=O)O	C[C](C)O + [CH2]C(=O)O	352.0
formyl	CC(C)(O)CC=O	C[C](C)O + [CH2]C=O	335.9
bromo	CC(C)(O)CBr	C[C](C)O + [CH2]Br	364.9
methylsulfonyl	CC(C)(O)CS(C)(=O)=O	C[C](C)O + [CH2]S(C)(=O)=O	376.3
carbamoyl	CC(C)(O)CC(N)=O	C[C](C)O + [CH2]C(N)=O	357.6
methylthio	CSCC(C)(C)O	[CH2]SC + C[C](C)O	331.1
acetyl	CC(=O)CC(C)(C)O	[CH2]C(C)=O + C[C](C)O	343.7
trifluoromethyl	CC(C)(O)CC(F)(F)F	C[C](C)O + [CH2]C(F)(F)F	366.9
dimethylamino	CN(C)CC(C)(C)O	[CH2]N(C)C + C[C](C)O	325.8
isopropyl	CC(C)CC(C)(C)O	[CH2]C(C)C + C[C](C)O	349.7
mercapto	CC(C)(O)CS	C[C](C)O + [CH2]S	340.4
amino	CC(C)(O)CN	C[C](C)O + [CH2]N	339.2
aminomethyl	CC(C)(O)CCN	C[C](C)O + [CH2]CN	369.1
chloro	CC(C)(O)CCl	C[C](C)O + [CH2]Cl	360.0
benzyl	CC(C)(O)CCc1ccccc1	C[C](C)O + [CH2]Cc1ccccc1	358.2
acetamido	CC(=O)NCC(C)(C)O	[CH2]NC(C)=O + C[C](C)O	343.0
tert-butyl	CC(C)(C)CC(C)(C)O	[CH2]C(C)(C)C + C[C](C)O	338.3

substituent	molecule	product	bond dissociation enthalpy (kJ/mol)
4-aminophenyl	CCc1cccnc1-c1ccc(N)cc1	CCc1cc[c]nc1-c1ccc(N)cc1 + [H]	446.1
propynyl	CC#Cc1ncccc1CC	CC#Cc1n[c]ccc1CC + [H]	448.6
hydroxy	CCc1cccnc1O	CCc1cc[c]nc1O + [H]	455.4
cyanomethyl	CCc1cccnc1CC#N	CCc1cc[c]nc1CC#N + [H]	452.0
cyclopropyl	CCc1cccnc1C1CC1	CCc1cc[c]nc1C1CC1 + [H]	447.6
phosphono	CCc1cccnc1P(=O)(O)O	CCc1cc[c]nc1P(=O)(O)O + [H]	457.0
trifluoromethyl	CCc1cccnc1C(F)(F)F	CCc1cc[c]nc1C(F)(F)F + [H]	452.8
methoxycarbonyl	CCc1cccnc1C(=O)OC	CCc1cc[c]nc1C(=O)OC + [H]	449.3
acetoxy	CCc1cccnc1OC(C)=O	CCc1cc[c]nc1OC(C)=O + [H]	454.4
H	3-ethylpyridine (CCc1cccnc1)	CCc1cc[c]nc1 + [H]	449.4
methylperoxy	CCc1cccnc1OOC	CCc1cc[c]nc1OOC + [H]	453.3
ethyl	CCc1cccnc1CC	CCc1cc[c]nc1CC + [H]	448.0
isopropyl	CCc1cccnc1C(C)C	CCc1cc[c]nc1C(C)C + [H]	446.5